Deprotonation enthalpies (calculated, isolated molecules, 298.15 K, machine-learned potential, ±0.5 kcal/mol)

O=CCC=CC1CCC1

ion formed	atom	deprotonation enthalpy (kcal/mol)
O=C[CH-]C=CC1CCC1	C	349.8

O=CCC=COS(=O)(=O)O

ion formed	atom	deprotonation enthalpy (kcal/mol)
O=CCC=COS(=O)(=O)[O-]	O	305.9